# Calculated conformers of O=CC(=O)CCC(=O)CC(=O)O (gas phase, atoms numbered as in the SMILES, hydrogens last, machine-learned potential, ±0.1 kcal/mol)

| conformer | shape | energy above the lowest (kcal/mol) |
| --- | --- | --- |
| 1 | O1-C2-C3-O4 -177°; C2-C3-C5-C6 177°; C3-C5-C6-C7 -64°; C5-C6-C7-O8 -25°; C6-C7-C9-C10 58° | 0.00 |
| 2 | O1-C2-C3-O4 174°; C2-C3-C5-C6 -165°; C3-C5-C6-C7 66°; C5-C6-C7-O8 3°; C6-C7-C9-C10 -71° | 0.02 |
| 3 | O1-C2-C3-O4 176°; C2-C3-C5-C6 -176°; C3-C5-C6-C7 65°; C5-C6-C7-O8 18°; C6-C7-C9-C10 -157°; hydrogen bond O12-H···O8 1.76 Å | 0.04 |
| 4 | O1-C2-C3-O4 -175°; C2-C3-C5-C6 173°; C3-C5-C6-C7 -65°; C5-C6-C7-O8 -18°; C6-C7-C9-C10 170° | 0.76 |